**Isomers of C13H23NO2 (computed, gas phase, 298.15 K, from a machine-learned potential, ±0.03 eV)**

isomer	enthalpy above the lowest of these (eV)
O=C(NC1CCCCCC1)[C@H]1CCCOC1	0.000
CCO[C@]12CCC[C@H]1CC[C@@H]1NCOC[C@H]12	0.827
C1CO[C@H](NC[C@H]2CC[C@@H]3OCC[C@H]3C2)C1	0.890
C=C[C@H](OC(C)C)N1CCC[C@@H](C(C)=O)C1	1.226